Calculated tautomers (gas phase, 298.15 K, ±0.019 eV):

{"tautomer_a": "O=CC1CCCC(Cc2ccccc2)O1", "tautomer_b": "OC=C1CCCC(Cc2ccccc2)O1", "delta_h_a_to_b_ev": 0.176, "delta_g_a_to_b_ev": 0.205}
{"tautomer_a": "O=CC1CCCC(Cl)O1", "tautomer_b": "OC=C1CCCC(Cl)O1", "delta_h_a_to_b_ev": 0.223, "delta_g_a_to_b_ev": 0.240}
{"tautomer_a": "O=CC1CCCC(F)O1", "tautomer_b": "OC=C1CCCC(F)O1", "delta_h_a_to_b_ev": 0.225, "delta_g_a_to_b_ev": 0.243}
{"tautomer_a": "O=CC1CCCC(S)O1", "tautomer_b": "OC=C1CCCC(S)O1", "delta_h_a_to_b_ev": 0.228, "delta_g_a_to_b_ev": 0.243}
{"tautomer_a": "O=CC1CCCC(c2ccccc2)O1", "tautomer_b": "OC=C1CCCC(c2ccccc2)O1", "delta_h_a_to_b_ev": 0.200, "delta_g_a_to_b_ev": 0.220}
{"tautomer_a": "O=CC1CCCCO1", "tautomer_b": "OC=C1CCCCO1", "delta_h_a_to_b_ev": 0.212, "delta_g_a_to_b_ev": 0.234}
{"tautomer_a": "O=[N+]([O-])C1CCCC(Br)O1", "tautomer_b": "[O-][N+](O)=C1CCCC(Br)O1", "delta_h_a_to_b_ev": 0.560, "delta_g_a_to_b_ev": 0.554}
{"tautomer_a": "O=[N+]([O-])C1CCCC(C(F)(F)F)O1", "tautomer_b": "[O-][N+](O)=C1CCCC(C(F)(F)F)O1", "delta_h_a_to_b_ev": 0.670, "delta_g_a_to_b_ev": 0.650}